# Geometry (calculated, isolated molecules, Å, at the energy minimum)

## C=C(C)COS(C)(=O)=O, C5H10O3S

19
C5H10O3S
O 0.922 0.479 0.368
H 1.075 -1.090 1.597
O -0.696 1.548 -1.143
H -2.344 -2.455 -0.183
C 0.641 -0.929 0.613
H -0.648 -2.714 -0.875
H 1.626 2.867 -2.036
H -2.710 -0.776 1.518
C -1.680 -0.428 1.541
C -0.825 -1.231 0.611
H 2.776 1.938 -1.029
H -1.664 0.623 1.254
S 0.623 1.015 -1.093
C 1.771 2.342 -1.097
H 1.172 -1.521 -0.129
O 1.021 0.024 -2.039
H -1.311 -0.496 2.566
H 1.547 2.993 -0.258
C -1.297 -2.188 -0.188

Rotational constants (GHz): 2.659, 0.982, 0.942

## CC(C)(C)COS(C)(=O)=O, C6H14O3S

24
C6H14O3S
H -0.933 1.156 2.721
H 3.354 -1.834 -2.436
H -2.329 -1.037 0.024
C -0.596 1.957 0.118
O 3.150 -0.757 0.205
H -2.909 0.574 -0.410
C 2.462 -1.239 -2.263
H -2.519 1.343 1.972
H 0.127 2.418 0.792
H -1.465 2.613 0.053
C -1.015 0.581 0.625
O 0.828 -0.461 -0.529
C -2.020 -0.053 -0.331
C -1.634 0.709 2.016
H -0.080 -1.306 1.128
C 0.203 -0.315 0.772
H 0.933 0.125 1.453
S 2.113 -1.379 -0.551
H 2.645 -0.196 -2.498
O 1.740 -2.720 -0.242
H 1.622 -1.635 -2.824
H -1.936 -0.265 2.403
H -0.145 1.891 -0.871
H -1.595 -0.168 -1.327

Rotational constants (GHz): 2.282, 0.620, 0.614

## CC(C)COS(C)(=O)=O, C5H12O3S

21
C5H12O3S
C -0.140 -1.123 -0.709
H 1.208 2.683 3.044
H -0.560 -1.497 -2.801
H 1.104 0.569 -1.238
O -0.185 1.153 0.270
H -0.452 2.747 2.395
C 0.138 -1.831 -2.030
H 0.916 3.384 1.425
H 0.017 -2.907 -1.916
H -1.691 -2.483 -0.078
C 0.599 2.639 2.146
O 0.394 0.066 2.393
C 0.084 0.362 -0.918
S 0.847 1.043 1.461
H -2.289 -1.053 -0.919
C -1.545 -1.411 -0.204
H -1.726 -0.928 0.754
H -0.617 0.761 -1.649
H 1.151 -1.641 -2.383
O 2.165 0.941 0.924
H 0.582 -1.473 0.033

Rotational constants (GHz): 2.832, 0.855, 0.808

## COCCOS(C)(=O)=O, C4H10O4S

19
C4H10O4S
H -2.203 -1.274 -0.714
H -2.136 0.498 -0.733
H 0.954 -1.556 -2.237
H 0.662 -1.940 -0.535
C -1.567 -0.404 -0.512
O -0.454 -0.394 -1.375
C 1.352 1.895 -0.031
C 0.187 -1.653 -1.474
O 1.572 -0.357 1.260
H -2.100 -0.478 1.559
S 1.004 0.945 1.404
O 1.293 1.737 2.547
C -1.198 -0.415 0.953
H 1.012 1.339 -0.900
H -0.527 -2.423 -1.779
H 0.836 2.845 0.063
H 2.428 2.046 -0.048
O -0.576 0.826 1.342
H -0.538 -1.239 1.208

Rotational constants (GHz): 2.519, 1.005, 0.917

## COCOS(C)(=O)=O, C3H8O4S

16
C3H8O4S
C 0.868 -0.706 -0.935
H 1.497 -0.005 -1.473
O 1.841 1.777 -0.028
O -0.430 -0.528 -1.362
H -2.282 -1.338 -1.335
H -1.382 -1.541 0.185
H -0.460 2.610 1.429
H 1.201 -1.737 -1.055
O 1.007 -0.473 0.481
O 1.697 0.925 2.294
C -0.496 1.582 1.078
H -0.963 -2.526 -1.235
H -1.024 0.955 1.789
C -1.309 -1.545 -0.902
S 1.170 1.029 0.982
H -0.936 1.522 0.087

Rotational constants (GHz): 3.446, 1.178, 1.122